Reaction enthalpies from bond strengths, calculated (gas phase, 298.15 K, bond dissociation enthalpies in kJ/mol, from a machine-learned potential, ±2 kJ/mol):

CC(=O)Oc1ccc(O)[nH]1 + N -> Nc1ccc(O)[nH]1 + CC(=O)O: ΔH -21.0 kJ/mol
  broken: C-O in CC(=O)Oc1ccc(O)[nH]1 441.9, N-H in N 448.6
  formed: C-N in Nc1ccc(O)[nH]1 454.2, O-H in CC(=O)O 457.3

CS(=O)(=O)CS(=O)(=O)NCc1ccccc1 + ClCl -> Cl + CS(=O)(=O)CS(=O)(=O)NCc1ccccc1Cl: ΔH -123.4 kJ/mol
  broken: H-C in CS(=O)(=O)CS(=O)(=O)NCc1ccccc1 473.7, Cl-Cl in ClCl 242.0
  formed: H-Cl in Cl 431.1, C-Cl in CS(=O)(=O)CS(=O)(=O)NCc1ccccc1Cl 408.0